Effects of one substituent (computed, isolated molecules, 298.15 K, from a machine-learned potential, ±0.02 eV):

Bond dissociation enthalpy:

substituent	molecule	product	bond dissociation enthalpy (eV)
ethyl	CCC(O)(C#N)CB(O)O	CC[C](O)CB(O)O + [C]#N	4.930
4-aminophenyl	N#CC(O)(CB(O)O)c1ccc(N)cc1	[C]#N + Nc1ccc([C](O)CB(O)O)cc1	4.423
trifluoromethoxy	N#CC(O)(CB(O)O)OC(F)(F)F	[C]#N + OB(O)C[C](O)OC(F)(F)F	4.649
H	N#CC(O)CB(O)O	[C]#N + O[CH]CB(O)O	4.878
dihydroxyboryl	N#CC(O)(CB(O)O)B(O)O	[C]#N + OB(O)C[C](O)B(O)O	4.412
dimethylphosphino	CP(C)C(O)(C#N)CB(O)O	CP(C)[C](O)CB(O)O + [C]#N	4.789
isopropyl	CC(C)C(O)(C#N)CB(O)O	CC(C)[C](O)CB(O)O + [C]#N	4.893

substituent	molecule	product	bond dissociation enthalpy (eV)
tert-butyl	CSc1ncccc1C(C)(C)C	CSc1n[c]ccc1C(C)(C)C + [H]	4.664
methoxy	COc1cccnc1SC	COc1cc[c]nc1SC + [H]	4.722
acetoxy	CSc1ncccc1OC(C)=O	CSc1n[c]ccc1OC(C)=O + [H]	4.701
dimethylamino	CSc1ncccc1N(C)C	CSc1n[c]ccc1N(C)C + [H]	4.690
cyano	CSc1ncccc1C#N	CSc1n[c]ccc1C#N + [H]	4.681
cyclopropyl	CSc1ncccc1C1CC1	CSc1n[c]ccc1C1CC1 + [H]	4.675
methylthio	CSc1cccnc1SC	CSc1cc[c]nc1SC + [H]	4.668
amino	CSc1ncccc1N	CSc1n[c]ccc1N + [H]	4.716
carboxy	CSc1ncccc1C(=O)O	CSc1n[c]ccc1C(=O)O + [H]	4.643
benzyl	CSc1ncccc1Cc1ccccc1	CSc1n[c]ccc1Cc1ccccc1 + [H]	4.683
H	2-methylthiopyridine, CSc1ccccn1	CSc1ccc[c]n1 + [H]	4.667
hydroxy	CSc1ncccc1O	CSc1n[c]ccc1O + [H]	4.717

Proton affinity:

substituent	molecule	product	proton affinity (eV)
cyano	N#CCSCC1CC1	N#CC[SH+]CC1CC1	8.248
chloro	ClCSCC1CC1	ClC[SH+]CC1CC1	8.484
acetyl	CC(=O)CSCC1CC1	CC(=O)C[SH+]CC1CC1	8.921
isopropyl	CC(C)CSCC1CC1	CC(C)C[SH+]CC1CC1	9.022
hydroxy	OCSCC1CC1	OC[SH+]CC1CC1	8.712
bromo	BrCSCC1CC1	BrC[SH+]CC1CC1	8.493
phenyl	c1ccc(CSCC2CC2)cc1	c1ccc(C[SH+]CC2CC2)cc1	9.062
ethyl	CCCSCC1CC1	CCC[SH+]CC1CC1	9.002
H	CSCC1CC1	C[SH+]CC1CC1	8.856
methoxy	COCSCC1CC1	COC[SH+]CC1CC1	8.816
4-chlorophenyl	Clc1ccc(CSCC2CC2)cc1	Clc1ccc(C[SH+]CC2CC2)cc1	8.944
fluoro	FCSCC1CC1	FC[SH+]CC1CC1	8.435